Calculated reaction enthalpies from bond strengths (gas phase, 298.15 K, bond dissociation enthalpies in kJ/mol, machine-learned potential, ±2 kJ/mol):

CS(=O)(=O)CSCF + F → CS(=O)(=O)CF + FCS: ΔH 70.3 kJ/mol
  broken: C-S in CS(=O)(=O)CSCF 320.3, F-H in F 570.3
  formed: C-F in CS(=O)(=O)CF 456.6, S-H in FCS 363.7